Computed positions (Å), a molecule relaxed and distorted. Atoms in the order of the SMILES, hydrogens last

C=CC[C@@H](CN)OC(C)=O

1276 meV higher:
C1: at (0.187, -2.863, -0.834)
C2: at (-0.004, -1.680, -1.469)
C3: at (-1.052, -0.792, -1.005)
C4: at (-0.552, 0.582, -0.519)
C5: at (-1.723, 1.501, -0.169)
N6: at (-1.419, 2.819, 0.444)
O7: at (0.135, 0.340, 0.697)
C8: at (1.519, 0.280, 0.600)
C9: at (2.093, -0.220, 1.936)
O10: at (2.133, 0.558, -0.387)
H11: at (-0.533, -3.184, -0.015)
H12: at (0.997, -3.523, -1.175)
H13: at (0.722, -1.404, -2.208)
H14: at (-1.709, -1.159, -0.363)
H15: at (-1.714, -0.474, -1.944)
H16: at (0.082, 1.044, -1.233)
H17: at (-2.254, 1.656, -0.974)
H18: at (-2.406, 1.017, 0.568)
H19: at (-0.801, 2.622, 1.281)
H20: at (-0.757, 3.269, -0.240)
H21: at (3.157, -0.132, 1.933)
H22: at (1.783, -1.133, 2.164)
H23: at (1.692, 0.472, 2.707)

Relaxed:
C1: at (0.210, -2.848, -0.827)
C2: at (0.035, -1.669, -1.422)
C3: at (-1.071, -0.722, -1.081)
C4: at (-0.569, 0.594, -0.501)
C5: at (-1.705, 1.529, -0.126)
N6: at (-1.307, 2.808, 0.437)
O7: at (0.154, 0.317, 0.714)
C8: at (1.499, 0.269, 0.635)
C9: at (2.086, -0.142, 1.952)
O10: at (2.129, 0.523, -0.358)
H11: at (-0.469, -3.193, -0.059)
H12: at (1.032, -3.497, -1.097)
H13: at (0.740, -1.342, -2.177)
H14: at (-1.749, -1.186, -0.361)
H15: at (-1.652, -0.485, -1.977)
H16: at (0.114, 1.083, -1.196)
H17: at (-2.306, 1.711, -1.018)
H18: at (-2.349, 1.022, 0.594)
H19: at (-0.747, 2.655, 1.265)
H20: at (-0.726, 3.316, -0.217)
H21: at (3.167, -0.090, 1.898)
H22: at (1.773, -1.160, 2.176)
H23: at (1.713, 0.502, 2.745)